# Conformers, computed (gas phase, atoms numbered as in the SMILES, hydrogens last, from a machine-learned potential, ±0.4 kJ/mol)

## CNc1[nH]cc2c1[C@H](NO)[C@@H]2OC

| conformer | shape | ΔE (kJ/mol) |
| --- | --- | --- |
| 1 | C1-N2-C3-N4 173°; C7-C8-N9-O10 -175°; C8-N9-O10-H22 -124°; C8-C11-O12-C13 95° | 0.0 |
| 2 | C1-N2-C3-N4 -36°; C7-C8-N9-O10 -165°; C8-N9-O10-H22 61°; C8-C11-O12-C13 -168°; hydrogen bond O10-H···O12 2.07 Å | 4.5 |
| 3 | C1-N2-C3-N4 -37°; C7-C8-N9-O10 -175°; C8-N9-O10-H22 -123°; C8-C11-O12-C13 94° | 7.1 |
| 4 | C1-N2-C3-N4 -36°; C7-C8-N9-O10 59°; C8-N9-O10-H22 125°; C8-C11-O12-C13 84° | 8.1 |
| 5 | C1-N2-C3-N4 -36°; C7-C8-N9-O10 56°; C8-N9-O10-H22 125°; C8-C11-O12-C13 -168° | 9.3 |

## CNc1[nH]nc(C(=O)OC[C@H](C)c2ccccc2)c1Cl

| conformer | shape | ΔE (kJ/mol) |
| --- | --- | --- |
| 1 | C1-N2-C3-N4 30°; N5-C6-C7-O8 -174°; C6-C7-O9-C10 -177°; C7-O9-C10-C11 178°; O9-C10-C11-C12 59° | 0.0 |
| 2 | C1-N2-C3-N4 29°; N5-C6-C7-O8 -180°; C6-C7-O9-C10 180°; C7-O9-C10-C11 -82°; O9-C10-C11-C12 -58° | 0.2 |
| 3 | C1-N2-C3-N4 30°; N5-C6-C7-O8 -178°; C6-C7-O9-C10 179°; C7-O9-C10-C11 178°; O9-C10-C11-C12 -62° | 1.1 |
| 4 | C1-N2-C3-N4 -29°; N5-C6-C7-O8 -9°; C6-C7-O9-C10 177°; C7-O9-C10-C11 -83°; O9-C10-C11-C12 -59° | 2.4 |
| 5 | C1-N2-C3-N4 -29°; N5-C6-C7-O8 2°; C6-C7-O9-C10 -180°; C7-O9-C10-C11 -174°; O9-C10-C11-C12 -173° | 3.1 |

## CNc1[nH]ncc1C(=O)O[C@H]1CCCNCOC1

| conformer | shape | ΔE (kJ/mol) |
| --- | --- | --- |
| 1 | C1-N2-C3-N4 17°; C6-C7-C8-O9 -177°; C7-C8-O10-C11 -179°; C8-O10-C11-C12 84°; hydrogen bond N2-H···O9 2.14 Å | 0.0 |
| 2 | C1-N2-C3-N4 -21°; C6-C7-C8-O9 177°; C7-C8-O10-C11 179°; C8-O10-C11-C12 81°; hydrogen bond N2-H···O9 2.14 Å | 4.2 |
| 3 | C1-N2-C3-N4 -19°; C6-C7-C8-O9 177°; C7-C8-O10-C11 179°; C8-O10-C11-C12 150°; hydrogen bond N2-H···O9 2.14 Å | 4.5 |
| 4 | C1-N2-C3-N4 22°; C6-C7-C8-O9 -3°; C7-C8-O10-C11 175°; C8-O10-C11-C12 145° | 7.8 |
| 5 | C1-N2-C3-N4 17°; C6-C7-C8-O9 -176°; C7-C8-O10-C11 -179°; C8-O10-C11-C12 151°; hydrogen bond N2-H···O9 2.13 Å | 10.3 |

## CNc1[nH]nnc1[C@H](CBr)COC(F)(F)F

| conformer | shape | ΔE (kJ/mol) |
| --- | --- | --- |
| 1 | C1-N2-C3-N4 -16°; N6-C7-C8-C9 -118°; C7-C8-C9-Br10 176°; C7-C8-C11-O12 66°; C8-C11-O12-C13 176°; hydrogen bond N2-H···O12 2.10 Å | 0.0 |
| 2 | C1-N2-C3-N4 -13°; N6-C7-C8-C9 84°; C7-C8-C9-Br10 66°; C7-C8-C11-O12 -176°; C8-C11-O12-C13 177° | 0.8 |
| 3 | C1-N2-C3-N4 10°; N6-C7-C8-C9 -96°; C7-C8-C9-Br10 -67°; C7-C8-C11-O12 -175°; C8-C11-O12-C13 -177° | 3.2 |
| 4 | C1-N2-C3-N4 -10°; N6-C7-C8-C9 -128°; C7-C8-C9-Br10 62°; C7-C8-C11-O12 65°; C8-C11-O12-C13 178°; hydrogen bond N2-H···O12 2.21 Å | 6.9 |
| 5 | C1-N2-C3-N4 11°; N6-C7-C8-C9 -98°; C7-C8-C9-Br10 -66°; C7-C8-C11-O12 -179°; C8-C11-O12-C13 103° | 7.4 |

## CNc1c(Br)[nH]c(CNC(C)=O)c1CO

| conformer | shape | ΔE (kJ/mol) |
| --- | --- | --- |
| 1 | C1-N2-C3-C4 -99°; N6-C7-C8-N9 -68°; C7-C8-N9-C10 75°; C8-N9-C10-C11 -177°; C7-C13-C14-O15 -128°; hydrogen bond N6-H···O12 2.06 Å | 0.0 |
| 2 | C1-N2-C3-C4 110°; N6-C7-C8-N9 -72°; C7-C8-N9-C10 74°; C8-N9-C10-C11 -178°; C7-C13-C14-O15 -73°; hydrogen bond N6-H···O12 2.10 Å | 4.5 |
| 3 | C1-N2-C3-C4 -103°; N6-C7-C8-N9 68°; C7-C8-N9-C10 -74°; C8-N9-C10-C11 -180°; C7-C13-C14-O15 -47°; hydrogen bond N6-H···O12 2.04 Å | 6.1 |
| 4 | C1-N2-C3-C4 71°; N6-C7-C8-N9 -69°; C7-C8-N9-C10 75°; C8-N9-C10-C11 -178°; C7-C13-C14-O15 120°; hydrogen bond N6-H···O12 2.08 Å | 9.0 |
| 5 | C1-N2-C3-C4 78°; N6-C7-C8-N9 -73°; C7-C8-N9-C10 74°; C8-N9-C10-C11 -178°; C7-C13-C14-O15 -62°; hydrogen bond N6-H···O12 2.13 Å | 11.3 |

## CNc1c(C#N)sc(P(C)C)c1Br

| conformer | shape | ΔE (kJ/mol) |
| --- | --- | --- |
| 1 | C1-N2-C3-C4 -16°; S7-C8-P9-C10 -102° | 0.0 |
| 2 | C1-N2-C3-C4 -16°; S7-C8-P9-C10 -128° | 8.0 |
| 3 | C1-N2-C3-C4 -120°; S7-C8-P9-C10 -100° | 13.4 |
| 4 | C1-N2-C3-C4 -115°; S7-C8-P9-C10 -126° | 21.3 |